Conformers, computed (isolated molecules, atoms numbered as in the SMILES, hydrogens last, machine-learned potential, ±0.004 eV)

**CC(C)(C)[C@H]1N[C@@H]1CC#N**

conformer	shape	energy above the lowest (eV)
1	C1-C2-C5-N6 -45°; N6-C7-C8-C9 -156°	0.000
2	C1-C2-C5-N6 80°; N6-C7-C8-C9 85°	0.030
3	C1-C2-C5-N6 -168°; N6-C7-C8-C9 -47°	0.053

**O=C(O)/C=C/C(=O)OCC(F)(F)F**

conformer	shape	energy above the lowest (eV)
1	O1-C2-O3-H14 0°; O1-C2-C4-C5 1°; C4-C5-C6-O7 0°; C5-C6-O8-C9 -180°; C6-O8-C9-C10 179°	0.000
2	O1-C2-O3-H14 0°; O1-C2-C4-C5 2°; C4-C5-C6-O7 3°; C5-C6-O8-C9 178°; C6-O8-C9-C10 -103°	0.008
3	O1-C2-O3-H14 0°; O1-C2-C4-C5 -179°; C4-C5-C6-O7 0°; C5-C6-O8-C9 -180°; C6-O8-C9-C10 180°	0.012
4	O1-C2-O3-H14 0°; O1-C2-C4-C5 0°; C4-C5-C6-O7 -180°; C5-C6-O8-C9 180°; C6-O8-C9-C10 180°	0.015
5	O1-C2-O3-H14 0°; O1-C2-C4-C5 -180°; C4-C5-C6-O7 -180°; C5-C6-O8-C9 -180°; C6-O8-C9-C10 180°	0.028